Isomers (calculated, gas phase, 298.15 K)

C11H9Cl (±0.9 kJ/mol):

isomer                 ΔH relative to the lowest isomer listed (kJ/mol)
C#C/C=C\Cc1ccc(Cl)cc1  0.0
C#C/C=C/Cc1ccc(Cl)cc1  2.2

C13H17N3O4 (±1.3 kJ/mol):

isomer                                      ΔH relative to the lowest isomer listed (kJ/mol)
CC(=O)[C@]1(CO)C[C@H](NC(=O)c2cccnc2NO)C1   0.0
CC(=O)[C@]1(CO)C[C@@H](NC(=O)c2cccnc2NO)C1  7.7

C7H13O3P (±0.9 kJ/mol):

isomer               ΔH relative to the lowest isomer listed (kJ/mol)
CO/C=C/C(=O)OCP(C)C  0.0
CO/C=C\C(=O)OCP(C)C  21.5

C11H12N2O2 (±3 kJ/mol):

isomer                       ΔH relative to the lowest isomer listed (kJ/mol)
NC(=O)c1cccc(NC(=O)C2CC2)c1  0.0
COc1cc(NC(C)=O)cc2[nH]ccc12  12.2
COc1ccc2ccc(N)c(CO)c2n1      12.7
OCC[C@@H](O)c1cnc2ccccc2n1   42.0
CCCc1nc(C)cnc1C#CC(=O)O      158.5
O=Cc1cc(/C=N/O)cc2c1CNCC2    206.1
C#C[C@@]1(Oc2cccnc2)CCOCN1   304.2
C#Cc1cc(NO)c(C=O)cc1N(C)C    401.7

C9H17NO (±2 kJ/mol):

isomer                         ΔH relative to the lowest isomer listed (kJ/mol)
CC(C)(C)[C@@H]1CCNC(=O)C1      0.0
CC[C@@H]1CCN(CC)C(=O)C1        16.1
CC(C)[C@@H]1C[C@@H](N)CCC1=O   47.0
CC[C@@H]1NC(=O)[C@H]1C(C)(C)C  56.3

C13H21N3O (±3 kJ/mol):

isomer                                      ΔH relative to the lowest isomer listed (kJ/mol)
Cc1n[nH]c(CCC[C@@H]2C[C@H](C)C[C@H]2C=O)n1  0.0
CC[C@@]1(Cn2cnnc2)C[C@@H](C)C[C@H]1C(C)=O   58.3
O/N=C/n1cnc(CC2CCCCCCC2)c1                  196.2
c1onnc1CNCCC[C@@H]1CC[C@@H]2CC[C@H]12       286.5